**Enthalpies of homolysis, computed (isolated molecules, 298.15 K, some bonds left out, from a machine-learned potential, ±0.02 eV)**

C=CC1C(=O)NC1COC

bond	radicals formed	enthalpy of homolysis (eV)
C-C	[CH]=C + COCC1[CH]C(=O)N1	4.418
C-C	C=CC1[CH]NC1=O + [CH2]OC	3.772
C-O	[CH2]C1NC(=O)C1C=C + C[O]	3.710
C-O	C=CC1C(=O)NC1C[O] + [CH3]	3.686
C-H	[CH]=CC1C(=O)NC1COC + [H]	4.821
C-H	C=[C]C1C(=O)NC1COC + [H]	4.651
C-H	C=C[C]1C(=O)NC1COC + [H]	3.701
C-H	C=CC1[C](COC)NC1=O + [H]	4.270
C-H	C=CC1C(=O)NC1[CH]OC + [H]	4.135
C-H	[CH2]OCC1NC(=O)C1C=C + [H]	4.198

CSc1cnc(NC(C)=O)cn1

bond	radicals formed	enthalpy of homolysis (eV)
C-S	[CH3] + CC(=O)Nc1cnc([S])cn1	3.091
C-S	C[S] + CC(=O)Nc1cn[c]cn1	3.683
C-N	CSc1cn[c]cn1 + CC([NH])=O	4.797
C-N	CSc1cnc([NH])cn1 + C[C]=O	3.594
C-C	CSc1cnc(N[C]=O)cn1 + [CH3]	3.864
C-H	[CH2]Sc1cnc(NC(C)=O)cn1 + [H]	4.105
C-H	CSc1[c]nc(NC(C)=O)cn1 + [H]	4.673
N-H	CSc1cnc([N]C(C)=O)cn1 + [H]	4.334
C-H	[CH2]C(=O)Nc1cnc(SC)cn1 + [H]	4.243
C-H	CSc1cnc(NC(C)=O)[c]n1 + [H]	4.747